Computed positions (Å), relaxed molecules. Atoms in no particular order

atom x y z
H1 0.464 -3.318 -3.869
H2 -1.897 -1.340 -2.105
H3 -0.959 -2.540 -4.594
H4 1.158 -1.059 1.547
O5 -0.053 -1.571 -3.002
H6 -1.098 -3.357 -3.020
H7 -1.485 1.106 -1.694
C8 -0.440 -2.757 -3.655
C9 -1.167 -0.768 -2.686
O10 -0.781 -0.871 0.161
C11 0.442 2.699 3.841
C12 0.654 0.676 2.706
H13 -0.579 2.846 3.478
H14 0.398 2.201 4.815
H15 0.126 0.925 -2.398
H16 -1.653 -0.412 -3.601
H17 0.925 3.665 3.955
H18 0.687 0.088 3.632
H19 -0.393 0.753 2.392
C20 -0.669 0.401 -1.867
S21 1.302 0.736 0.014
O22 1.205 1.953 2.923
C23 1.468 -0.021 1.642
H24 2.526 0.024 1.893
C25 -0.185 -0.061 -0.508

Bonds of each atom but hydrogen, with their lengths:
O5: C8 1.408, C9 1.409
C8: H1 1.085, H3 1.095, O5 1.408, H6 1.094
C9: H2 1.094, O5 1.409, H16 1.096, C20 1.512
O10: C25 1.208
C11: H13 1.094, H14 1.095, H17 1.086, O22 1.408
C12: H18 1.097, H19 1.096, O22 1.408, C23 1.510
C20: H7 1.092, C9 1.512, H15 1.090, C25 1.515
S21: C23 1.803, C25 1.766
O22: C11 1.408, C12 1.408
C23: H4 1.087, C12 1.510, S21 1.803, H24 1.088
C25: O10 1.208, C20 1.515, S21 1.766

Double bond: O10=C25

SMILES: COCCSC(=O)CCOC

Atoms in the order of the SMILES: C11, O22, C12, C23, S21, C25, O10, C20, C9, O5, C8

atom x y z
H1 -0.785 2.345 0.236
H2 -2.461 -0.727 1.660
C3 1.704 0.266 -2.394
H4 -0.479 2.447 1.970
H5 1.723 -0.782 0.632
H6 2.496 0.411 -3.117
H7 -2.756 0.726 0.707
H8 -0.118 -0.022 2.043
H9 -2.416 0.863 2.432
O10 0.836 -0.840 -2.666
C11 1.704 -0.917 -1.534
C12 -2.164 0.312 1.525
C13 -0.333 -0.356 -0.034
C14 -0.677 0.421 1.212
H15 0.816 1.958 0.871
H16 2.513 -1.629 -1.660
C17 -0.253 1.878 1.068
C18 1.043 -0.920 -0.200
H19 1.200 1.159 -2.044
C20 -0.125 -1.842 0.036
H21 -0.802 -0.002 -0.945
H22 -0.459 -2.433 -0.804
H23 -0.205 -2.317 1.003

Bonds of each atom but hydrogen, with their lengths:
C3: H6 1.082, O10 1.432, C11 1.463, H19 1.083
O10: C3 1.432, C11 1.429
C11: C3 1.463, O10 1.429, H16 1.085, C18 1.489
C12: H2 1.089, H7 1.091, H9 1.091, C14 1.523
C13: C14 1.508, C18 1.496, C20 1.502, H21 1.084
C14: H8 1.095, C12 1.523, C13 1.508, C17 1.524
C17: H1 1.092, H4 1.090, C14 1.524, H15 1.090
C18: H5 1.083, C11 1.489, C13 1.496, C20 1.507
C20: C13 1.502, C18 1.507, H22 1.080, H23 1.080

SMILES: CC(C)[C@@H]1C[C@H]1[C@@H]1CO1

Atoms in the order of the SMILES: C17, C14, C12, C13, C20, C18, C11, C3, O10